Electron affinities of radicals (computed, gas phase, 298.15 K, machine-learned potential, ±0.6 kcal/mol)

radical: anion; electron affinity (kcal/mol)
- CC(=O)OCc1cccc([CH]C(=O)O)c1: CC(=O)OCc1cccc([CH-]C(=O)O)c1; 51.0
- [CH2]C(=O)OCc1cccc(CC(=O)O)c1: [CH2-]C(=O)OCc1cccc(CC(=O)O)c1; 54.4
- CC(=O)OCc1cccc(CC([O])=O)c1: CC(=O)OCc1cccc(CC(=O)[O-])c1; 83.6